# Conformers, calculated (isolated molecules, atoms numbered as in the SMILES, hydrogens last, ±0.1 kcal/mol)

## C=CC(C=C)O/C=C/c1ccc(OC)cc1

| conformer | shape | ΔE (kcal/mol) |
| --- | --- | --- |
| 1 | C1-C2-C3-C4 119°; C2-C3-C4-C5 103°; C2-C3-O6-C7 -163°; C3-O6-C7-C8 -2°; C7-C8-C9-C10 155° | 0.00 |
| 2 | C1-C2-C3-C4 120°; C2-C3-C4-C5 104°; C2-C3-O6-C7 -161°; C3-O6-C7-C8 -3°; C7-C8-C9-C10 -28° | 0.07 |
| 3 | C1-C2-C3-C4 119°; C2-C3-C4-C5 116°; C2-C3-O6-C7 -169°; C3-O6-C7-C8 180°; C7-C8-C9-C10 167° | 0.39 |
| 4 | C1-C2-C3-C4 -18°; C2-C3-C4-C5 105°; C2-C3-O6-C7 -164°; C3-O6-C7-C8 1°; C7-C8-C9-C10 26° | 0.55 |
| 5 | C1-C2-C3-C4 117°; C2-C3-C4-C5 116°; C2-C3-O6-C7 -169°; C3-O6-C7-C8 164°; C7-C8-C9-C10 -26° | 0.56 |

## C=CC(C=C)O/C=C\c1ccc(OC)cc1

| conformer | shape | ΔE (kcal/mol) |
| --- | --- | --- |
| 1 | C1-C2-C3-C4 124°; C2-C3-C4-C5 116°; C2-C3-O6-C7 -165°; C3-O6-C7-C8 -176°; C7-C8-C9-C10 8° | 0.00 |
| 2 | C1-C2-C3-C4 -122°; C2-C3-C4-C5 -117°; C2-C3-O6-C7 166°; C3-O6-C7-C8 171°; C7-C8-C9-C10 -3° | 0.02 |
| 3 | C1-C2-C3-C4 111°; C2-C3-C4-C5 111°; C2-C3-O6-C7 162°; C3-O6-C7-C8 165°; C7-C8-C9-C10 6° | 0.08 |
| 4 | C1-C2-C3-C4 -18°; C2-C3-C4-C5 117°; C2-C3-O6-C7 -167°; C3-O6-C7-C8 176°; C7-C8-C9-C10 3° | 0.30 |
| 5 | C1-C2-C3-C4 19°; C2-C3-C4-C5 -116°; C2-C3-O6-C7 168°; C3-O6-C7-C8 179°; C7-C8-C9-C10 -179° | 0.31 |

## C[C@@H](CN)OC(=O)CC(=O)O

| conformer | shape | ΔE (kcal/mol) |
| --- | --- | --- |
| 1 | C1-C2-C3-N4 -179°; C2-C3-N4-H18 -56°; C1-C2-O5-C6 113°; C2-O5-C6-O7 -5°; O5-C6-C8-C9 -77° | 0.00 |
| 2 | C1-C2-C3-N4 55°; C2-C3-N4-H18 68°; C1-C2-O5-C6 149°; C2-O5-C6-O7 0°; O5-C6-C8-C9 -155°; hydrogen bond O11-H···O7 1.76 Å | 1.16 |
| 3 | C1-C2-C3-N4 -67°; C2-C3-N4-H18 -76°; C1-C2-O5-C6 81°; C2-O5-C6-O7 2°; O5-C6-C8-C9 -175°; hydrogen bond O11-H···O7 1.73 Å | 1.35 |
| 4 | C1-C2-C3-N4 -63°; C2-C3-N4-H18 85°; C1-C2-O5-C6 156°; C2-O5-C6-O7 0°; O5-C6-C8-C9 -180°; hydrogen bond O11-H···O7 1.74 Å | 1.47 |
| 5 | C1-C2-C3-N4 58°; C2-C3-N4-H18 -64°; C1-C2-O5-C6 77°; C2-O5-C6-O7 6°; O5-C6-C8-C9 77° | 1.52 |

## CO[C@@](O)(C#N)Cc1ccco1

| conformer | shape | ΔE (kcal/mol) |
| --- | --- | --- |
| 1 | C1-O2-C3-O4 -58°; O2-C3-O4-H16 -78°; O2-C3-C7-C8 59°; C3-C7-C8-C9 -114° | 0.00 |
| 2 | C1-O2-C3-O4 -57°; O2-C3-O4-H16 -156°; O2-C3-C7-C8 -178°; C3-C7-C8-C9 113° | 0.62 |
| 3 | C1-O2-C3-O4 -64°; O2-C3-O4-H16 -62°; O2-C3-C7-C8 -59°; C3-C7-C8-C9 -85° | 2.32 |
| 4 | C1-O2-C3-O4 63°; O2-C3-O4-H16 59°; O2-C3-C7-C8 -54°; C3-C7-C8-C9 -86° | 2.45 |
| 5 | C1-O2-C3-O4 -60°; O2-C3-O4-H16 90°; O2-C3-C7-C8 -172°; C3-C7-C8-C9 -85° | 2.67 |

## CN(CF)C(=O)CC(N)=O

| conformer | shape | ΔE (kcal/mol) |
| --- | --- | --- |
| 1 | C1-N2-C3-F4 -83°; C1-N2-C5-O6 -9°; N2-C5-C7-C8 86°; C5-C7-C8-N9 66°; C7-C8-N9-H18 -171° | 0.00 |
| 2 | C1-N2-C3-F4 79°; C1-N2-C5-O6 6°; N2-C5-C7-C8 -174°; C5-C7-C8-N9 -14°; C7-C8-N9-H18 12°; hydrogen bond N9-H···O6 1.90 Å | 0.80 |
| 3 | C1-N2-C3-F4 -72°; C1-N2-C5-O6 170°; N2-C5-C7-C8 95°; C5-C7-C8-N9 58°; C7-C8-N9-H18 -13° | 1.08 |
| 4 | C1-N2-C3-F4 68°; C1-N2-C5-O6 2°; N2-C5-C7-C8 89°; C5-C7-C8-N9 54°; C7-C8-N9-H18 -8° | 1.15 |

## CC(=O)N/C=C/C=C/c1ccc(C)cc1

| conformer | shape | ΔE (kcal/mol) |
| --- | --- | --- |
| 1 | C1-C2-N4-C5 179°; C2-N4-C5-C6 -180°; C5-C6-C7-C8 -180°; C7-C8-C9-C10 2° | 0.00 |
| 2 | C1-C2-N4-C5 1°; C2-N4-C5-C6 180°; C5-C6-C7-C8 180°; C7-C8-C9-C10 177° | 1.31 |
| 3 | C1-C2-N4-C5 -178°; C2-N4-C5-C6 0°; C5-C6-C7-C8 -179°; C7-C8-C9-C10 3° | 1.90 |
| 4 | C1-C2-N4-C5 -178°; C2-N4-C5-C6 -177°; C5-C6-C7-C8 31°; C7-C8-C9-C10 -168° | 3.21 |
| 5 | C1-C2-N4-C5 -3°; C2-N4-C5-C6 -20°; C5-C6-C7-C8 -179°; C7-C8-C9-C10 -170° | 4.52 |